Calculated enthalpies of isomers (isolated molecules, 298.15 K):

C10H14O2Si (±0.2 kcal/mol):

isomer	relative enthalpy (kcal/mol)
COc1ccc(/C=C(\O)C[SiH3])cc1	0.0
COc1ccc(/C=C(/O)C[SiH3])cc1	1.6

C12H17N5O2 (±0.3 kcal/mol):

isomer	relative enthalpy (kcal/mol)
NC[C@H]1NC[C@H](/C=N\O)C[C@@H]1C(=O)c1cncnc1	0.0
NC[C@H]1NC[C@H](/C=N/O)C[C@@H]1C(=O)c1cncnc1	1.0
NC[C@H]1NC[C@@H](/C=N/O)C[C@@H]1C(=O)c1cncnc1	2.9
NC[C@H]1NC[C@@H](/C=N\O)C[C@H]1C(=O)c1cncnc1	3.7

C11H18S (±0.2 kcal/mol):

isomer	relative enthalpy (kcal/mol)
C=CC(C=C)S/C=C/C(C)(C)C	0.0
C=CC(C=C)S/C=C\C(C)(C)C	2.2

C9H10F3NO2 (±0.7 kcal/mol):

isomer	relative enthalpy (kcal/mol)
NC(O)(O)Cc1ccc(C(F)(F)F)cc1	0.0
N[C@](O)(Cc1ccccc1)OC(F)(F)F	2.6
Nc1ccc(CC(O)(O)C(F)(F)F)cc1	3.0
NCC(O)(O)c1ccc(C(F)(F)F)cc1	5.0
O[C@@H](CC(F)(F)F)[C@H](O)c1ccncc1	15.3
CCc1nc(OC(F)(F)F)ccc1CO	15.4
OC[C@H]1Cc2ncoc2C[C@@H]1C(F)(F)F	18.3
OC[C@H](COC(F)(F)F)c1ccncc1	21.8
CO[C@](O)(Cc1ccncc1)C(F)(F)F	24.0
C[C@]1(OC(F)(F)F)OC[C@]2(C#N)CC[C@@H]21	34.7
C#C[C@H](CC(C)=O)C(=O)NCC(F)(F)F	40.7
CN(/C=C/OC(F)(F)F)Cc1ccco1	55.0

C7H12N2O4 (±0.2 kcal/mol):

isomer	relative enthalpy (kcal/mol)
CC(=O)O[C@H]1CCC[C@H]([N+](=O)[O-])N1	0.0
CC(=O)O[C@H]1CCC[C@@H]([N+](=O)[O-])N1	0.5

C10H13NO2S (±0.2 kcal/mol):

isomer	relative enthalpy (kcal/mol)
C[S@](=O)C/C(Cc1ccccc1)=N/O	0.0
C[S@](=O)C/C(Cc1ccccc1)=N\O	0.4